# Calculated heats of reaction (gas phase, 298.15 K, ±2 to 5 kJ/mol)

reaction: type | heat of reaction (kJ/mol) | Gibbs energy of reaction (kJ/mol)
CC(CO)c1cccs1 -> CC(C=O)c1cccs1 + hydrogen, [H][H]: reverse of the hydrogenation of the C=O bond | 76 | 38
O=C(c1ccc([N+](=O)[O-])c([N+](=O)[O-])c1)C1CO1 + water, O -> O=C(c1ccc([N+](=O)[O-])cc1)C1CO1 + nitric acid, O[N+](=O)[O-]: reverse of the nitration of the aromatic ring with nitric acid | 76 | 70
CS(=O)(=O)C(O)(C#N)CN + 2 water, O -> CS(=O)(=O)C(O)(C#N)C[N+](=O)[O-] + 3 hydrogen, [H][H]: reverse of the reduction of the nitro group with hydrogen | 477 | 461
CN(CCl)c1cc(NN)c2c([Si](C)(C)C)nc(CO)cc2c1 + hydrogen chloride, Cl -> CN(C)c1cc(NN)c2c([Si](C)(C)C)nc(CO)cc2c1 + chlorine, ClCl: reverse of the chlorination of a saturated carbon | 139 | 133
COC(=O)C1CCCC(SC)O1 + water, O -> CSC1CCCC(C(=O)O)O1 + methanol, CO: reverse of the esterification with methanol | 17 | 12
CSc1cc(NCC(F)(F)F)ccc1[N+](=O)[O-] + water, O -> CSc1cccc(NCC(F)(F)F)c1 + nitric acid, O[N+](=O)[O-]: reverse of the nitration of the aromatic ring with nitric acid | 109 | 102
CC(=O)CCN + propane, CCC -> CCC(N)CC(C)=O + methane, C: reverse of the exchange of groups with methane | -23 | -16
aminomethylacetylene, C#CCN + CC(=O)CNC(C)=O -> C#CC(N)C(=O)NCC(C)=O + methane, C: reverse of the exchange of groups with methane | -14 | -2